## Enthalpies of homolysis (computed, isolated molecules, 298.15 K, some bonds left out, machine-learned potential, ±0.5 kcal/mol)

### C=CC=C(C(N)=O)C(=O)S(C)(=O)=O

bond  radicals formed                                         enthalpy of homolysis (kcal/mol)
C-S   C=CC=C([C]=O)C(N)=O + C[S](=O)=O                        55.7
C-S   C=CC=C(C(N)=O)C(=O)[S](=O)=O + methyl radical, [CH3]    69.9
C-N   C=CC=C([C]=O)C(=O)S(C)(=O)=O + amino radical, [NH2]     89.2
C-C   C=CC=[C]C(=O)S(C)(=O)=O + N[C]=O                        97.7
C-H   C=[C]C=C(C(N)=O)C(=O)S(C)(=O)=O + hydrogen atom, [H]    98.7
C-H   [CH2]S(=O)(=O)C(=O)C(=CC=C)C(N)=O + hydrogen atom, [H]  105.3
C-H   C=C[C]=C(C(N)=O)C(=O)S(C)(=O)=O + hydrogen atom, [H]    106.3
C-H   [CH]=CC=C(C(N)=O)C(=O)S(C)(=O)=O + hydrogen atom, [H]   112.2
N-H   C=CC=C(C([NH])=O)C(=O)S(C)(=O)=O + hydrogen atom, [H]   114.8
C-C   vinyl radical, [CH]=C + [CH]=C(C(N)=O)C(=O)S(C)(=O)=O   118.2

### C#CNC(=O)O

bond  radicals formed                     enthalpy of homolysis (kcal/mol)
C-N   C#C[NH] + O=[C]O                    81.2
N-H   C#C[N]C(=O)O + hydrogen atom, [H]   94.8
C-O   C#CN[C]=O + hydroxyl radical, [OH]  110.2
O-H   C#CNC([O])=O + hydrogen atom, [H]   110.7
C-H   [C]#CNC(=O)O + hydrogen atom, [H]   123.7
C-N   [C]#C + [NH]C(=O)O                  125.0

### O=C(O)c1cccc(OCc2ccccc2)c1

bond  radicals formed                                      enthalpy of homolysis (kcal/mol)
C-O   [O]c1cccc(C(=O)O)c1 + benzyl radical, [CH2]c1ccccc1  56.2
C-H   O=C(O)c1cccc(O[CH]c2ccccc2)c1 + hydrogen atom, [H]   85.4
C-C   [CH2]Oc1cccc(C(=O)O)c1 + phenyl radical, [c]1ccccc1  100.9
C-O   O=C(O)c1c[c]ccc1 + [O]Cc1ccccc1                      102.7
C-C   O=[C]O + [c]1cccc(OCc2ccccc2)c1                      107.1
O-H   [O]C(=O)c1cccc(OCc2ccccc2)c1 + hydrogen atom, [H]    109.3
C-O   O=[C]c1cccc(OCc2ccccc2)c1 + hydroxyl radical, [OH]   109.4
C-H   O=C(O)c1cccc(OCc2c[c]ccc2)c1 + hydrogen atom, [H]    112.6
C-H   O=C(O)c1cccc(OCc2[c]cccc2)c1 + hydrogen atom, [H]    112.8
C-H   O=C(O)c1cccc(OCc2cc[c]cc2)c1 + hydrogen atom, [H]    112.9
C-H   O=C(O)c1c[c]cc(OCc2ccccc2)c1 + hydrogen atom, [H]    113.0
C-H   O=C(O)c1cc[c]c(OCc2ccccc2)c1 + hydrogen atom, [H]    113.2
C-H   O=C(O)c1[c]c(OCc2ccccc2)ccc1 + hydrogen atom, [H]    113.8
C-H   O=C(O)c1[c]ccc(OCc2ccccc2)c1 + hydrogen atom, [H]    114.8

### CS(=O)C=CC(O)c1ccc([N+](=O)[O-])cc1

bond  radicals formed                                               enthalpy of homolysis (kcal/mol)
C-S   methyl radical, [CH3] + O=[S]C=CC(O)c1ccc([N+](=O)[O-])cc1    51.9
C-S   C[S]=O + [CH]=CC(O)c1ccc([N+](=O)[O-])cc1                     65.5
C-H   CS(=O)C=C[C](O)c1ccc([N+](=O)[O-])cc1 + hydrogen atom, [H]    67.0
C-N   CS(=O)C=CC(O)c1cc[c]cc1 + O=[N+][O-]                          73.9
C-O   CS(=O)C=C[CH]c1ccc([N+](=O)[O-])cc1 + hydroxyl radical, [OH]  76.4
C-C   [CH]=CS(C)=O + O=[N+]([O-])c1ccc([CH]O)cc1                    84.1
C-C   CS(=O)C=C[CH]O + O=[N+]([O-])c1cc[c]cc1                       84.2
C-H   [CH2]S(=O)C=CC(O)c1ccc([N+](=O)[O-])cc1 + hydrogen atom, [H]  102.8
C-H   CS(=O)C=[C]C(O)c1ccc([N+](=O)[O-])cc1 + hydrogen atom, [H]    105.1
C-H   CS(=O)[C]=CC(O)c1ccc([N+](=O)[O-])cc1 + hydrogen atom, [H]    106.9
O-H   CS(=O)C=CC([O])c1ccc([N+](=O)[O-])cc1 + hydrogen atom, [H]    108.5
C-H   CS(=O)C=CC(O)c1[c]cc([N+](=O)[O-])cc1 + hydrogen atom, [H]    114.1
C-H   CS(=O)C=CC(O)c1c[c]c([N+](=O)[O-])cc1 + hydrogen atom, [H]    115.9

### CCC(=O)C=CCCO

bond  radicals formed                            enthalpy of homolysis (kcal/mol)
C-C   [CH2]C=CC(=O)CC + [CH2]O                   70.0
C-C   ethyl radical, [CH2]C + O=[C]C=CCCO        83.6
C-C   methyl radical, [CH3] + [CH2]C(=O)C=CCCO   84.3
C-H   CCC(=O)C=C[CH]CO + hydrogen atom, [H]      84.8
C-H   C[CH]C(=O)C=CCCO + hydrogen atom, [H]      90.7
C-H   CCC(=O)C=CC[CH]O + hydrogen atom, [H]      92.4
C-O   [CH2]CC=CC(=O)CC + hydroxyl radical, [OH]  95.3
C-C   CC[C]=O + [CH]=CCCO                        96.5
C-H   [CH2]CC(=O)C=CCCO + hydrogen atom, [H]     101.7
C-C   [CH]=CC(=O)CC + [CH2]CO                    102.1
O-H   CCC(=O)C=CCC[O] + hydrogen atom, [H]       106.4
C-H   CCC(=O)C=[C]CCO + hydrogen atom, [H]       106.5
C-H   CCC(=O)[C]=CCCO + hydrogen atom, [H]       108.8

### COC(=O)c1cocc1C#N

bond  radicals formed                             enthalpy of homolysis (kcal/mol)
C-O   methyl radical, [CH3] + N#Cc1cocc1C([O])=O  90.5
C-H   [CH2]OC(=O)c1cocc1C#N + hydrogen atom, [H]  99.7
C-O   methoxy radical, C[O] + N#Cc1cocc1[C]=O     101.5
C-C   CO[C]=O + N#Cc1[c]coc1                      114.6
C-H   COC(=O)c1co[c]c1C#N + hydrogen atom, [H]    121.7
C-H   COC(=O)c1[c]occ1C#N + hydrogen atom, [H]    122.3
C-C   COC(=O)c1[c]coc1 + [C]#N                    139.6